Geometry (computed, gas phase, Å, at the energy minimum)

**CS(=O)(=O)[C@H]1CCC[C@H](N)[C@@H]2O[C@]21N(O)C(=O)O, C9H16N2O6S**

34
CS(=O)(=O)[C@H]1CCC[C@H](N)[C@@H]2O[C@]21N(O)C(=O)O C9H16N2O6S
C -0.67 3.04 1.93
S -1.43 2.46 0.45
O -2.85 2.62 0.56
O -0.75 3.05 -0.67
C -1.13 0.69 0.48
C -1.72 0.07 -0.83
C -0.97 -1.13 -1.46
C 0.29 -0.88 -2.33
C 1.58 -0.50 -1.57
N 2.20 -1.63 -0.85
C 1.03 0.60 -0.71
O 1.44 1.21 0.53
C 0.34 0.31 0.53
N 0.63 -0.83 1.37
O 1.97 -1.01 1.73
C -0.24 -1.79 1.84
O -1.42 -1.83 1.58
O 0.35 -2.71 2.61
H 0.40 2.89 1.86
H -0.92 4.10 1.99
H -1.10 2.51 2.78
H -1.67 0.35 1.35
H -2.73 -0.25 -0.60
H -1.80 0.86 -1.58
H -0.76 -1.87 -0.68
H -1.69 -1.61 -2.11
H 0.06 -0.10 -3.05
H 0.49 -1.79 -2.91
H 2.32 -0.11 -2.28
H 1.55 -2.40 -0.81
H 3.01 -1.96 -1.36
H 0.54 1.35 -1.33
H 2.37 -1.27 0.86
H 1.28 -2.45 2.69

Rotational constants (GHz): 0.577, 0.341, 0.303

**CS(=O)(=O)[C@H]1CCC[C@H](/N=C\c2cncc3cnoc23)S1, C13H15N3O3S2**

36
CS(=O)(=O)[C@H]1CCC[C@H](/N=C\c2cncc3cnoc23)S1 C13H15N3O3S2
C 3.61 -2.40 1.59
S 2.80 -3.27 0.29
O 3.78 -3.60 -0.71
O 2.00 -4.31 0.87
C 1.72 -2.05 -0.44
C 1.04 -2.63 -1.68
C 0.24 -1.56 -2.41
C -0.85 -0.92 -1.56
C -0.33 -0.27 -0.28
N 0.61 0.79 -0.60
C 0.42 1.98 -0.20
C -0.71 2.55 0.58
C -0.45 3.39 1.65
N -1.37 4.00 2.43
C -2.65 3.81 2.15
C -3.04 3.01 1.08
C -4.26 2.61 0.44
N -4.04 1.84 -0.58
O -2.64 1.69 -0.69
C -2.07 2.39 0.31
S 0.52 -1.48 0.79
H 4.33 -3.11 2.00
H 4.13 -1.54 1.17
H 2.89 -2.10 2.34
H 2.37 -1.21 -0.72
H 1.81 -3.04 -2.33
H 0.39 -3.45 -1.36
H 0.93 -0.78 -2.76
H -0.22 -2.00 -3.29
H -1.37 -0.15 -2.13
H -1.58 -1.67 -1.26
H -1.16 0.06 0.34
H 1.21 2.69 -0.42
H 0.58 3.59 1.92
H -3.37 4.31 2.78
H -5.28 2.85 0.70

Rotational constants (GHz): 0.633, 0.131, 0.119

**CS(=O)(=O)[C@H]1CCC[C@@H](SCCc2coc(C#N)n2)O1, C12H16N2O4S2**

36
CS(=O)(=O)[C@H]1CCC[C@@H](SCCc2coc(C#N)n2)O1 C12H16N2O4S2
C 0.71 0.63 3.11
S 0.13 1.79 1.92
O -1.20 1.39 1.54
O 0.37 3.12 2.40
C 1.20 1.55 0.50
C 2.65 1.92 0.73
C 3.43 1.62 -0.55
C 3.18 0.18 -1.02
C 1.69 -0.07 -1.12
S 1.34 -1.76 -1.59
C -0.47 -1.65 -1.70
C -1.18 -1.88 -0.37
C -2.64 -1.61 -0.48
C -3.35 -0.58 0.04
O -4.65 -0.72 -0.35
C -4.65 -1.84 -1.09
C -5.89 -2.27 -1.65
N -6.89 -2.62 -2.11
N -3.50 -2.42 -1.22
O 1.06 0.20 0.13
H 0.70 -0.36 2.66
H 1.71 0.91 3.43
H 0.01 0.69 3.94
H 0.74 2.21 -0.26
H 3.04 1.32 1.55
H 2.73 2.97 1.00
H 3.12 2.31 -1.34
H 4.49 1.78 -0.38
H 3.65 0.01 -1.99
H 3.60 -0.53 -0.31
H 1.24 0.60 -1.87
H -0.72 -0.67 -2.10
H -0.78 -2.39 -2.43
H -1.02 -2.91 -0.05
H -0.76 -1.23 0.39
H -3.10 0.27 0.65

Rotational constants (GHz): 0.462, 0.157, 0.124

**CS(=O)(=O)[C@H]1CCC[C@H]1CSc1cnns1, C9H14N2O2S3**

30
CS(=O)(=O)[C@H]1CCC[C@H]1CSc1cnns1 C9H14N2O2S3
C 1.09 1.44 -3.45
S 1.48 0.91 -1.81
O 1.94 2.07 -1.09
O 2.33 -0.25 -1.89
C -0.09 0.41 -1.13
C -0.75 -0.68 -2.01
C -1.21 -1.76 -1.02
C -0.15 -1.70 0.07
C 0.02 -0.20 0.30
C 1.23 0.20 1.13
S 1.18 -0.50 2.80
C -0.23 0.28 3.45
C -1.17 -0.30 4.27
N -2.15 0.54 4.70
N -2.05 1.74 4.24
S -0.68 1.91 3.27
H 0.68 0.61 -4.02
H 0.40 2.27 -3.40
H 2.04 1.76 -3.88
H -0.67 1.34 -1.11
H -0.00 -1.11 -2.67
H -1.56 -0.28 -2.62
H -1.30 -2.73 -1.50
H -2.18 -1.50 -0.60
H 0.79 -2.13 -0.30
H -0.43 -2.23 0.98
H -0.87 0.15 0.82
H 2.15 -0.20 0.70
H 1.34 1.28 1.20
H -1.18 -1.33 4.58

Rotational constants (GHz): 0.756, 0.219, 0.208

**CS(=O)(=O)[C@H]1CCC[C@@H]1CSc1cnns1, C9H14N2O2S3**

30
CS(=O)(=O)[C@H]1CCC[C@@H]1CSc1cnns1 C9H14N2O2S3
C 1.88 2.25 -0.26
S 0.22 1.94 0.27
O -0.65 2.20 -0.85
O -0.00 2.62 1.51
C 0.19 0.18 0.57
C 0.89 -0.23 1.88
C -0.25 -0.60 2.83
C -1.29 -1.21 1.90
C -1.29 -0.26 0.70
C -1.91 -0.81 -0.57
S -1.05 -2.25 -1.27
C -0.02 -1.54 -2.48
C 0.16 -0.24 -2.89
N 1.10 -0.09 -3.87
N 1.66 -1.18 -4.25
S 1.04 -2.51 -3.39
H 2.07 1.71 -1.18
H 2.57 1.96 0.53
H 1.93 3.32 -0.43
H 0.66 -0.27 -0.30
H 1.53 0.56 2.28
H 1.52 -1.10 1.68
H -0.65 0.30 3.29
H 0.07 -1.27 3.62
H -0.96 -2.20 1.58
H -2.28 -1.30 2.34
H -1.89 0.62 0.98
H -2.00 -0.05 -1.34
H -2.91 -1.18 -0.35
H -0.34 0.64 -2.52

Rotational constants (GHz): 0.604, 0.299, 0.236

**CS(=O)(=O)[C@H]1CCC[C@]23NCC[C@@]2(O)CC[C@H]13, C12H21NO3S**

38
CS(=O)(=O)[C@H]1CCC[C@]23NCC[C@@]2(O)CC[C@H]13 C12H21NO3S
C 1.06 3.97 1.19
S -0.06 3.06 0.17
O -1.39 3.29 0.67
O 0.26 3.39 -1.19
C 0.33 1.33 0.47
C 0.36 1.04 1.97
C 0.71 -0.41 2.22
C -0.31 -1.33 1.55
C -0.56 -1.04 0.08
N -1.78 -1.78 -0.33
C -1.53 -2.61 -1.51
C -0.06 -2.92 -1.38
C 0.52 -1.59 -0.91
O 1.82 -1.73 -0.36
C 0.60 -0.54 -2.03
C -0.54 0.45 -1.79
C -0.70 0.46 -0.26
H 2.08 3.65 0.98
H 0.81 3.85 2.24
H 0.92 5.00 0.88
H 1.33 1.18 0.04
H -0.63 1.27 2.38
H 1.08 1.68 2.47
H 0.73 -0.61 3.29
H 1.71 -0.61 1.83
H -1.27 -1.22 2.06
H -0.03 -2.38 1.67
H -2.58 -1.18 -0.43
H -2.16 -3.49 -1.50
H -1.71 -2.08 -2.45
H 0.09 -3.68 -0.60
H 0.41 -3.27 -2.30
H 1.82 -2.48 0.24
H 0.56 -1.00 -3.02
H 1.57 -0.05 -1.94
H -0.32 1.44 -2.20
H -1.46 0.10 -2.25
H -1.69 0.82 0.04

Rotational constants (GHz): 0.840, 0.319, 0.292